Bond dissociation enthalpy by substituent, computed (isolated molecules, 298.15 K, from a machine-learned potential, ±0.03 eV)

substituent: molecule; product; bond dissociation enthalpy (eV)
- hydroxymethyl: CS(=O)(=O)c1cccc(C(=O)NCCO)c1; CS(=O)(=O)c1cc[c]c(C(=O)NCCO)c1 + [H]; 4.838
- methoxycarbonyl: COC(=O)CNC(=O)c1cccc(S(C)(=O)=O)c1; COC(=O)CNC(=O)c1[c]ccc(S(C)(=O)=O)c1 + [H]; 4.844
- acetoxy: CC(=O)OCNC(=O)c1cccc(S(C)(=O)=O)c1; CC(=O)OCNC(=O)c1[c]ccc(S(C)(=O)=O)c1 + [H]; 4.849
- isopropyl: CC(C)CNC(=O)c1cccc(S(C)(=O)=O)c1; CC(C)CNC(=O)c1[c]ccc(S(C)(=O)=O)c1 + [H]; 4.853
- formyl: CS(=O)(=O)c1cccc(C(=O)NCC=O)c1; CS(=O)(=O)c1cc[c]c(C(=O)NCC=O)c1 + [H]; 4.854
- carboxy: CS(=O)(=O)c1cccc(C(=O)NCC(=O)O)c1; CS(=O)(=O)c1cc[c]c(C(=O)NCC(=O)O)c1 + [H]; 4.856
- acetyl: CC(=O)CNC(=O)c1cccc(S(C)(=O)=O)c1; CC(=O)CNC(=O)c1[c]ccc(S(C)(=O)=O)c1 + [H]; 4.856
- carbamoyl: CS(=O)(=O)c1cccc(C(=O)NCC(N)=O)c1; CS(=O)(=O)c1cc[c]c(C(=O)NCC(N)=O)c1 + [H]; 4.857
- dimethylamino: CN(C)CNC(=O)c1cccc(S(C)(=O)=O)c1; CN(C)CNC(=O)c1[c]ccc(S(C)(=O)=O)c1 + [H]; 4.857
- chloro: CS(=O)(=O)c1cccc(C(=O)NCCl)c1; CS(=O)(=O)c1cc[c]c(C(=O)NCCl)c1 + [H]; 4.859
- methylthio: CSCNC(=O)c1cccc(S(C)(=O)=O)c1; CSCNC(=O)c1[c]ccc(S(C)(=O)=O)c1 + [H]; 4.859
- methylsulfonyl: CS(=O)(=O)CNC(=O)c1cccc(S(C)(=O)=O)c1; CS(=O)(=O)CNC(=O)c1[c]ccc(S(C)(=O)=O)c1 + [H]; 4.859
- amino: CS(=O)(=O)c1cccc(C(=O)NCN)c1; CS(=O)(=O)c1cc[c]c(C(=O)NCN)c1 + [H]; 4.859
- tert-butyl: CC(C)(C)CNC(=O)c1cccc(S(C)(=O)=O)c1; CC(C)(C)CNC(=O)c1[c]ccc(S(C)(=O)=O)c1 + [H]; 4.860
- ethyl: CCCNC(=O)c1cccc(S(C)(=O)=O)c1; CCCNC(=O)c1[c]ccc(S(C)(=O)=O)c1 + [H]; 4.861
- vinyl: C=CCNC(=O)c1cccc(S(C)(=O)=O)c1; C=CCNC(=O)c1[c]ccc(S(C)(=O)=O)c1 + [H]; 4.863
- cyano: CS(=O)(=O)c1cccc(C(=O)NCC#N)c1; CS(=O)(=O)c1cc[c]c(C(=O)NCC#N)c1 + [H]; 4.864
- trifluoromethyl: CS(=O)(=O)c1cccc(C(=O)NCC(F)(F)F)c1; CS(=O)(=O)c1cc[c]c(C(=O)NCC(F)(F)F)c1 + [H]; 4.864
- fluoro: CS(=O)(=O)c1cccc(C(=O)NCF)c1; CS(=O)(=O)c1cc[c]c(C(=O)NCF)c1 + [H]; 4.865
- H: CNC(=O)c1cccc(S(C)(=O)=O)c1; CNC(=O)c1[c]ccc(S(C)(=O)=O)c1 + [H]; 4.865
- cyclopropyl: CS(=O)(=O)c1cccc(C(=O)NCC2CC2)c1; CS(=O)(=O)c1cc[c]c(C(=O)NCC2CC2)c1 + [H]; 4.866
- methyl: CCNC(=O)c1cccc(S(C)(=O)=O)c1; CCNC(=O)c1[c]ccc(S(C)(=O)=O)c1 + [H]; 4.866
- ethynyl: C#CCNC(=O)c1cccc(S(C)(=O)=O)c1; C#CCNC(=O)c1[c]ccc(S(C)(=O)=O)c1 + [H]; 4.867
- bromo: CS(=O)(=O)c1cccc(C(=O)NCBr)c1; CS(=O)(=O)c1cc[c]c(C(=O)NCBr)c1 + [H]; 4.868
- nitro: CS(=O)(=O)c1cccc(C(=O)NC[N+](=O)[O-])c1; CS(=O)(=O)c1cc[c]c(C(=O)NC[N+](=O)[O-])c1 + [H]; 4.873
- mercapto: CS(=O)(=O)c1cccc(C(=O)NCS)c1; CS(=O)(=O)c1cc[c]c(C(=O)NCS)c1 + [H]; 4.877
- hydroxy: CS(=O)(=O)c1cccc(C(=O)NCO)c1; CS(=O)(=O)c1cc[c]c(C(=O)NCO)c1 + [H]; 4.881
- aminomethyl: CS(=O)(=O)c1cccc(C(=O)NCCN)c1; CS(=O)(=O)c1cc[c]c(C(=O)NCCN)c1 + [H]; 4.915
- acetamido: CC(=O)NCNC(=O)c1cccc(S(C)(=O)=O)c1; CC(=O)NCNC(=O)c1[c]ccc(S(C)(=O)=O)c1 + [H]; 4.995
- methoxy: COCNC(=O)c1cccc(S(C)(=O)=O)c1; COCNC(=O)c1[c]ccc(S(C)(=O)=O)c1 + [H]; 4.999